Electron affinities of radicals, calculated (gas phase, 298.15 K, from a machine-learned potential, ±0.5 kcal/mol)

radical                      anion                         electron affinity (kcal/mol)
[CH2]S(=O)(=O)N1CCN(C#N)CC1  [CH2-]S(=O)(=O)N1CCN(C#N)CC1  61.4